**Geometry (calculated, gas phase, Å, at the energy minimum)**

32
C9H9ClF5N5O2S
H 3.4437 -1.5684 2.5515
F -2.2259 0.6754 -4.9920
C 0.8808 -1.1811 1.3604
N 0.0457 -0.8687 0.2213
H -4.5351 1.2954 -5.2810
N 1.8088 2.5060 1.4412
S -3.4204 1.9165 -1.6846
N 2.1641 -1.6360 0.8882
N -2.4764 1.5418 -0.4127
O -4.2290 1.4302 -4.3779
F 0.9845 -2.6952 3.1686
H 2.2376 -1.4338 -0.0984
F -0.9473 -1.8494 2.7140
O 1.0967 -0.1213 2.2707
H 2.7484 0.6506 3.1519
H 2.5013 1.0685 0.2804
C -3.2493 0.5306 -4.1167
C -1.8108 0.0242 -2.0342
H -0.8577 0.6746 1.2819
Cl -0.9224 -1.2635 -2.7121
C -0.7687 0.0979 0.3622
H 2.2720 3.1214 2.0954
H 4.0661 -0.7456 1.1089
F -3.7007 -0.7315 -4.3069
C -2.7778 0.7227 -2.7105
H 0.9356 2.2023 1.8608
C -1.6698 0.5316 -0.7075
C 3.1754 -0.9545 1.6946
C 2.4721 0.3127 2.1565
F -0.0934 -3.3457 1.4215
C 0.1920 -2.2926 2.1762
N 2.6599 1.3849 1.2285
SMILES: NN[C@@H]1CN[C@@](/N=C/c2nsc(C(O)(F)F)c2Cl)(C(F)(F)F)O1